Conformers (calculated, gas phase, atoms numbered as in the SMILES, hydrogens last, from a machine-learned potential, ±0.1 kcal/mol)

Clc1ccc(-c2ccc(C3CC3)o2)cc1

conformer,shape,relative energy (kcal/mol)
1,C4-C5-C6-C7 -179°; C8-C9-C10-C11 149°,0.00
2,C4-C5-C6-C7 -179°; C8-C9-C10-C11 90°,0.53

FC(F)(F)Oc1ccc(-c2ccco2)o1

conformer,shape,relative energy (kcal/mol)
1,F1-C2-O5-C6 60°; C2-O5-C6-C7 1°; C8-C9-C10-C11 180°,0.00
2,F1-C2-O5-C6 61°; C2-O5-C6-C7 -179°; C8-C9-C10-C11 -179°,1.46
3,F1-C2-O5-C6 61°; C2-O5-C6-C7 0°; C8-C9-C10-C11 0°,1.81
4,F1-C2-O5-C6 -179°; C2-O5-C6-C7 179°; C8-C9-C10-C11 1°,3.27